Computed interaction energies of CP and C1=CCC=C1, P···C (isolated molecules, molecules kept rigid in the shapes that they have in contact, zero with the same shapes far apart, ±0.4 kJ/mol)

distance (Å)	interaction energy (kJ/mol)
3.12	-5.9
3.32	-12.0
3.52	-13.4
3.72	-12.7
3.92	-11.1
4.22	-8.4
4.52	-6.2
5.02	-3.7
5.52	-2.2
6.52	-0.9
7.52	-0.4
9.52	-0.1